A distorted molecule, calculated positions (Å) and forces (eV/Å, ±0.009). Atoms in the order of the SMILES, hydrogens last

## CC(=O)OC(=O)/C=C/[C@H](O)C(F)(F)F

Energy above the relaxed shape: 2.355 eV

21
positions, forces
C 3.682 1.411 0.395 -0.266 -0.337 0.381
C 3.466 0.513 -0.782 3.653 1.520 -0.526
O 4.297 0.187 -1.568 5.648 -0.078 -0.408
O 2.399 0.202 -1.339 -10.324 -2.016 3.339
C 1.318 -0.260 -0.016 0.343 0.338 -0.028
O 1.671 -0.414 1.122 0.154 0.375 -2.326
C -0.054 -0.451 -0.531 0.668 0.143 -0.648
C -1.030 -0.753 0.322 0.006 -0.043 0.245
C -2.446 -0.971 -0.097 -0.052 -0.004 -0.092
O -2.578 -0.771 -1.477 0.036 -0.004 0.036
C -3.377 -0.030 0.661 -0.111 0.054 0.063
F -3.085 1.249 0.462 0.028 -0.003 -0.005
F -4.643 -0.223 0.262 0.072 -0.019 -0.007
F -3.326 -0.271 1.973 0.025 -0.011 -0.015
H 2.818 2.044 0.577 0.003 0.032 -0.021
H 3.839 0.804 1.281 0.094 0.100 0.076
H 4.565 2.010 0.197 -0.007 -0.069 -0.044
H -0.228 -0.335 -1.589 0.048 0.021 -0.012
H -0.807 -0.858 1.377 -0.055 -0.003 -0.016
H -2.751 -1.981 0.199 0.032 0.000 0.016
H -3.476 -0.994 -1.735 0.009 0.006 -0.005